# Computed bonds broken and formed (isolated molecules, 298.15 K, bond dissociation enthalpies in kJ/mol, ±2 kJ/mol)

CC(=O)NC12CCCNC1CCN2 + C (methane) -> CNC(C)=O (N-methylacetamide) + C1CNC2CCNC2C1; broken N-C in CC(=O)NC12CCCNC1CCN2 395.2, C-H in C (methane) 438.0; formed N-C in CNC(C)=O (N-methylacetamide) 394.4, C-H in C1CNC2CCNC2C1 387.6; ΔH 833.2 - 782.0 = 51.2 kJ/mol